Geometry, calculated (isolated molecules, Å, at the energy minimum)

C=C/C=C(/C(=O)[S@](C)=O)C(C)C, C9H14O2S

Rotational constants (GHz): 0.884, 0.667, 0.441

26
C=C/C=C(/C(=O)[S@](C)=O)C(C)C C9H14O2S
C -1.2416 3.3889 -0.7050
C -1.2959 2.1499 -0.1958
C -0.3085 1.1531 -0.5580
C -0.2565 -0.1276 -0.1146
C 0.8876 -0.9478 -0.5275
O 1.2084 -2.0046 -0.0327
S 1.9988 -0.5398 -1.9917
C 3.4470 -0.3176 -0.9400
O 1.7599 0.7677 -2.6529
C -1.2561 -0.7509 0.8361
C -1.8170 -2.0706 0.3045
C -0.6689 -0.9206 2.2382
H -1.9710 4.1398 -0.4404
H -0.4611 3.6675 -1.4005
H -2.0849 1.8951 0.4981
H 0.4543 1.4852 -1.2520
H 4.2841 -0.1617 -1.6153
H 3.5922 -1.2134 -0.3434
H 3.2960 0.5625 -0.3186
H -2.0924 -0.0557 0.9090
H -1.0520 -2.8433 0.2857
H -2.2143 -1.9512 -0.7034
H -2.6278 -2.4090 0.9492
H 0.1711 -1.6120 2.2216
H -1.4263 -1.3184 2.9138
H -0.3249 0.0344 2.6357

C=C/C=C(\C(=O)[S@](C)=O)C(C)C, C9H14O2S

Rotational constants (GHz): 0.879, 0.680, 0.484

26
C=C/C=C(\C(=O)[S@](C)=O)C(C)C C9H14O2S
C -2.0699 -2.8011 1.0710
C -0.9993 -2.1366 0.6164
C -1.1032 -0.7926 0.0796
C -0.0975 -0.0218 -0.3805
C 1.2853 -0.5435 -0.3691
O 1.6733 -1.6066 -0.7795
S 2.5594 0.6254 0.3564
C 3.2128 -0.6347 1.4631
O 1.8685 1.6323 1.1982
C -0.3168 1.3722 -0.9375
C -0.9975 1.2751 -2.3043
C -1.1037 2.2659 0.0148
H -3.0552 -2.3546 1.0504
H -1.9832 -3.8015 1.4673
H -0.0265 -2.6086 0.6334
H -2.1017 -0.3662 0.0809
H 4.0480 -0.1779 1.9865
H 2.4301 -0.9119 2.1665
H 3.5408 -1.4849 0.8717
H 0.6617 1.8339 -1.0841
H -1.1068 2.2673 -2.7415
H -1.9904 0.8351 -2.2057
H -0.4232 0.6563 -2.9930
H -0.5897 2.3461 0.9695
H -2.1062 1.8700 0.1817
H -1.2091 3.2629 -0.4123

C=C/C=C(/C(=O)[S@](C)=O)C(F)(F)F, C7H7F3O2S

Rotational constants (GHz): 0.864, 0.560, 0.380

20
C=C/C=C(/C(=O)[S@](C)=O)C(F)(F)F C7H7F3O2S
C 0.1219 -1.5755 2.9461
C 0.7074 -1.5192 1.7407
C 0.0841 -0.7368 0.6925
C 0.4649 -0.5350 -0.5907
C -0.2981 0.3752 -1.4590
O 0.0493 0.7252 -2.5594
S -1.9845 1.0657 -1.0062
C -1.3672 2.7588 -0.9762
O -2.4469 0.7648 0.3717
C 1.6830 -1.1259 -1.2609
F 2.5801 -0.1819 -1.5561
F 1.3542 -1.7437 -2.3958
F 2.3064 -2.0292 -0.4971
H 0.5582 -2.1438 3.7538
H -0.8068 -1.0552 3.1394
H 1.6303 -2.0437 1.5600
H -0.8281 -0.2320 0.9907
H -2.2383 3.3867 -0.8093
H -0.6654 2.8618 -0.1515
H -0.9046 2.9836 -1.9327

C=C/C=C(/C(=O)[S@](C)=O)C(F)F, C7H8F2O2S

Rotational constants (GHz): 1.099, 0.566, 0.420

20
C=C/C=C(/C(=O)[S@](C)=O)C(F)F C7H8F2O2S
C -2.7251 -1.0405 -1.7452
C -1.9132 -0.0135 -1.4551
C -0.9445 -0.1355 -0.3876
C -0.0780 0.8295 0.0026
C 0.8895 0.6269 1.0805
O 1.7018 1.4543 1.4304
S 0.9337 -0.9110 2.1425
C 2.6109 -1.3219 1.6290
O 0.0681 -2.0171 1.6661
C -0.0254 2.1856 -0.6490
F -1.2356 2.8033 -0.5593
F 0.2510 2.0660 -1.9778
H -3.4551 -0.9744 -2.5378
H -2.6686 -1.9665 -1.1884
H -1.9733 0.9084 -2.0140
H -0.9163 -1.0827 0.1361
H 3.2587 -0.4704 1.8149
H 2.9052 -2.1738 2.2361
H 2.5925 -1.5976 0.5769
H 0.7236 2.8310 -0.2009

C=C/C=C(/C(=O)[S@](C)=O)[C@@H]1CO1, C8H10O3S

Rotational constants (GHz): 1.080, 0.609, 0.420

22
C=C/C=C(/C(=O)[S@](C)=O)[C@@H]1CO1 C8H10O3S
C -0.5615 -2.2479 2.6094
C -0.3715 -1.0024 2.1497
C -0.0402 -0.7799 0.7580
C 0.1388 0.4276 0.1706
C 0.3780 0.5530 -1.2678
O 0.4613 1.6157 -1.8435
S 0.6825 -0.8979 -2.4093
C -0.7895 -0.5460 -3.3875
O 0.4691 -2.2325 -1.7976
C 0.0601 1.7429 0.8698
C 1.2755 2.4813 1.2048
O 0.5234 1.8050 2.2173
H -0.4577 -3.1039 1.9559
H -0.8210 -2.4320 3.6412
H -0.4658 -0.1520 2.8078
H 0.0546 -1.6613 0.1359
H -1.6673 -0.7203 -2.7688
H -0.7409 0.4789 -3.7432
H -0.7694 -1.2468 -4.2178
H -0.8362 2.3239 0.6806
H 2.2349 2.0337 0.9806
H 1.2428 3.5610 1.2539

C=C/C=C(\C(=O)[S@](C)=O)[C@@H]1CO1, C8H10O3S

Rotational constants (GHz): 1.009, 0.666, 0.442

22
C=C/C=C(\C(=O)[S@](C)=O)[C@@H]1CO1 C8H10O3S
C -1.3252 3.1673 1.3628
C -1.0496 1.8679 1.1821
C -0.8183 1.3341 -0.1439
C -0.5284 0.0586 -0.4849
C -0.4595 -1.0139 0.5275
O -1.0720 -1.0625 1.5650
S 0.6454 -2.4613 0.0945
C 1.2621 -2.6574 1.7696
O 1.7683 -1.9770 -0.7461
C -0.2701 -0.2983 -1.9097
C 0.8329 0.2902 -2.6604
O -0.5173 0.7345 -2.8603
H -1.3934 3.8466 0.5234
H -1.4934 3.5725 2.3493
H -1.0044 1.1989 2.0281
H -0.8567 2.0433 -0.9645
H 1.8211 -1.7641 2.0390
H 0.4203 -2.8158 2.4371
H 1.9148 -3.5256 1.7507
H -0.6169 -1.2776 -2.2231
H 1.2658 -0.2578 -3.4857
H 1.4744 0.9974 -2.1505